Geometry and vibrations (computed, gas phase, Å, at the energy minimum)

**COc1ccc(/C=C/[C@@H]2C[C@@H]2C(F)F)cc1, C13H14F2O**

Frequencies (harmonic, cm-1): 17, 32, 51, 60, 89, 105, 156, 187, 206, 232, 253, 268, 351, 377, 406, 414, 428, 453, 505, 521, 571, 597, 612, 649, 730, 775, 813, 822, 838, 849, 868, 872, 909, 948, 972, 978, 997, 1029, 1056, 1072, 1083, 1093, 1112, 1126, 1130, 1141, 1183, 1197, 1204, 1214, 1227, 1239, 1283, 1313, 1328, 1340, 1347, 1360, 1386, 1411, 1455, 1475, 1480, 1507, 1512, 1517, 1555, 1624, 1661, 1704, 3022, 3091, 3107, 3143, 3149, 3151, 3157, 3160, 3174, 3188, 3189, 3208, 3222, 3243
Zero-point energy: 6.601 eV
Entropy at 298.15 K (vibrations below 60 cm^-1 counted as 60): 520.3 J/(mol K)
Rotational constants (GHz): 1.330, 0.181, 0.173

30
COc1ccc(/C=C/[C@@H]2C[C@@H]2C(F)F)cc1
C 4.7678 2.6367 1.3241
O 4.0638 2.3872 0.1233
C 2.8463 1.7971 0.2376
C 2.2539 1.4343 1.4413
C 0.9965 0.8321 1.4277
C 0.3087 0.5857 0.2431
C -1.0187 -0.0316 0.3031
C -1.8826 -0.1640 -0.7105
C -3.2143 -0.8056 -0.6019
C -3.5158 -1.8372 0.4415
C -3.4185 -2.2507 -1.0005
C -2.2431 -3.0543 -1.4202
F -2.0111 -2.8905 -2.7538
F -2.4837 -4.3823 -1.2328
C 0.9332 0.9511 -0.9597
C 2.1770 1.5481 -0.9652
H 4.2125 3.3163 1.9726
H 5.7038 3.0995 1.0311
H 4.9719 1.7088 1.8608
H 2.7472 1.6095 2.3843
H 0.5408 0.5538 2.3694
H -1.3149 -0.3948 1.2821
H -1.6286 0.2222 -1.6916
H -4.0417 -0.1672 -0.8844
H -2.7078 -2.1454 1.0891
H -4.4916 -1.8406 0.8999
H -4.3274 -2.5027 -1.5276
H -1.3286 -2.7973 -0.8878
H 0.4451 0.7555 -1.9043
H 2.6600 1.8262 -1.8908

**COc1ccc(/C=C/[C@@H]2C[C@H]2C(F)F)cc1, C13H14F2O**

Frequencies (harmonic, cm-1): 18, 38, 45, 69, 92, 102, 133, 164, 186, 250, 252, 271, 320, 383, 415, 430, 443, 452, 513, 528, 537, 598, 648, 689, 728, 771, 806, 813, 829, 850, 865, 884, 932, 947, 976, 989, 998, 1023, 1029, 1078, 1083, 1097, 1102, 1125, 1131, 1148, 1183, 1186, 1197, 1214, 1232, 1242, 1282, 1312, 1330, 1343, 1349, 1362, 1388, 1412, 1452, 1458, 1480, 1507, 1513, 1518, 1555, 1623, 1661, 1706, 3022, 3090, 3093, 3144, 3151, 3156, 3159, 3163, 3174, 3182, 3188, 3207, 3221, 3248
Zero-point energy: 6.601 eV
Entropy at 298.15 K (vibrations below 60 cm^-1 counted as 60): 521.1 J/(mol K)
Rotational constants (GHz): 2.098, 0.148, 0.141

30
COc1ccc(/C=C/[C@@H]2C[C@H]2C(F)F)cc1
C -0.3671 -0.4252 -5.8243
O -0.9283 0.4309 -4.8487
C -0.5288 0.2409 -3.5641
C -1.1139 1.0856 -2.6150
C -0.7776 0.9744 -1.2815
C 0.1568 0.0222 -0.8444
C 0.5604 -0.1238 0.5569
C 0.2489 0.6993 1.5650
C 0.6591 0.5020 2.9733
C 1.0407 -0.8437 3.5135
C -0.2708 -0.2263 3.9108
C -0.4651 0.2772 5.2992
F -1.3764 1.2901 5.3082
F 0.6943 0.7885 5.7973
C 0.7198 -0.8144 -1.8039
C 0.3917 -0.7168 -3.1560
H 0.7170 -0.3105 -5.8735
H -0.6121 -1.4688 -5.6199
H -0.8057 -0.1288 -6.7709
H -1.8356 1.8162 -2.9514
H -1.2553 1.6309 -0.5676
H 1.1886 -0.9834 0.7679
H -0.3447 1.5869 1.3750
H 1.1710 1.3406 3.4277
H 1.8213 -0.8689 4.2579
H 0.9975 -1.6971 2.8549
H -1.1653 -0.6485 3.4746
H -0.8158 -0.4824 5.9969
H 1.4389 -1.5618 -1.4940
H 0.8566 -1.3852 -3.8636

**C=C[C@@H](Cl)CCSC, C6H11ClS**

Frequencies (harmonic, cm-1): 34, 49, 89, 111, 165, 191, 259, 290, 311, 342, 449, 486, 633, 680, 712, 750, 820, 938, 947, 956, 975, 992, 1014, 1039, 1110, 1156, 1178, 1232, 1278, 1303, 1319, 1339, 1359, 1393, 1463, 1464, 1472, 1483, 1494, 1692, 3034, 3042, 3055, 3079, 3108, 3118, 3127, 3143, 3148, 3164, 3242
Zero-point energy: 4.292 eV
Entropy at 298.15 K (vibrations below 60 cm^-1 counted as 60): 424.3 J/(mol K)
Rotational constants (GHz): 1.946, 0.808, 0.653

19
C=C[C@@H](Cl)CCSC
C -1.2249 -1.1403 2.5853
C -0.1885 -0.3606 2.2854
C -0.1864 0.5767 1.1274
Cl 0.0236 2.2609 1.7522
C 0.9213 0.2715 0.1337
C 0.8973 1.1447 -1.1132
S -0.5965 0.9857 -2.1158
C -0.3522 -0.6777 -2.7617
H -2.1382 -1.1029 2.0067
H -1.1880 -1.8289 3.4165
H 0.7187 -0.3929 2.8780
H -1.1525 0.5756 0.6274
H 0.8259 -0.7807 -0.1444
H 1.8858 0.3845 0.6343
H 0.9495 2.1967 -0.8362
H 1.7590 0.9245 -1.7438
H -0.4169 -1.4309 -1.9797
H 0.6086 -0.7505 -3.2682
H -1.1455 -0.8554 -3.4839

**CC(=O)Nc1nc(N)c(N)[nH]1, C5H9N5O**

Frequencies (harmonic, cm-1): 38, 73, 84, 144, 152, 224, 237, 263, 266, 314, 353, 368, 517, 522, 579, 609, 642, 666, 678, 723, 746, 830, 868, 869, 981, 1022, 1060, 1067, 1113, 1211, 1229, 1234, 1261, 1336, 1408, 1466, 1480, 1482, 1506, 1549, 1641, 1647, 1665, 1713, 1733, 3061, 3147, 3151, 3508, 3510, 3581, 3598, 3610, 3653
Zero-point energy: 4.363 eV
Entropy at 298.15 K (vibrations below 60 cm^-1 counted as 60): 437.4 J/(mol K)
Rotational constants (GHz): 2.790, 0.624, 0.513

20
CC(=O)Nc1nc(N)c(N)[nH]1
C 1.4803 0.3387 -3.5199
C 0.7137 0.5954 -2.2502
O 0.0502 1.6085 -2.0875
N 0.8135 -0.3734 -1.2984
C 0.1838 -0.3485 -0.0582
N 0.2698 -1.3163 0.8117
C -0.4706 -0.8635 1.8978
N -0.6788 -1.5893 3.0913
C -0.9896 0.3705 1.6373
N -1.8636 1.1928 2.3558
N -0.5635 0.6977 0.3673
H 0.7806 0.3534 -4.3520
H 2.0151 -0.6078 -3.5135
H 2.1874 1.1522 -3.6644
H 1.3588 -1.1987 -1.4729
H 0.2019 -1.8056 3.5381
H -1.1362 -2.4703 2.8986
H -1.4274 2.0630 2.6299
H -2.1450 0.7036 3.1948
H -0.7804 1.4980 -0.2057

**NC/C=N/OC(=O)CC1CCC1, C8H14N2O2**

Frequencies (harmonic, cm-1): 16, 28, 54, 70, 93, 132, 148, 177, 227, 230, 315, 318, 350, 400, 446, 576, 624, 689, 722, 776, 802, 837, 889, 896, 915, 928, 937, 960, 970, 985, 989, 1009, 1063, 1120, 1147, 1162, 1172, 1196, 1204, 1227, 1259, 1260, 1271, 1279, 1299, 1342, 1349, 1386, 1397, 1418, 1464, 1479, 1484, 1491, 1519, 1679, 1696, 1838, 3038, 3039, 3048, 3051, 3070, 3074, 3075, 3091, 3114, 3114, 3125, 3136, 3508, 3582
Zero-point energy: 5.999 eV
Entropy at 298.15 K (vibrations below 60 cm^-1 counted as 60): 481.6 J/(mol K)
Rotational constants (GHz): 3.439, 0.306, 0.295

26
NC/C=N/OC(=O)CC1CCC1
N -3.4203 -3.8616 -0.0656
C -3.7333 -2.8719 -1.0757
C -2.9113 -1.6151 -1.0705
N -1.9841 -1.4792 -0.2115
O -1.3640 -0.2181 -0.3978
C -0.2739 -0.0462 0.4150
O 0.1643 -0.8767 1.1526
C 0.2589 1.3509 0.2269
C 1.6477 1.5083 0.7983
C 2.8289 0.8154 0.0850
C 3.6880 2.0568 0.4122
C 2.3770 2.8537 0.5936
H -3.5304 -3.4524 0.8534
H -2.4411 -4.1093 -0.1278
H -4.7835 -2.5869 -0.9834
H -3.6385 -3.3274 -2.0640
H -3.1173 -0.8387 -1.8047
H 0.2438 1.5927 -0.8372
H -0.4454 2.0337 0.7098
H 1.6495 1.2339 1.8530
H 3.1470 -0.1541 0.4585
H 2.6401 0.7432 -0.9879
H 4.3932 2.4024 -0.3393
H 4.2090 1.9351 1.3603
H 2.3242 3.5916 1.3913
H 2.0714 3.3199 -0.3445

**NC/C=N\OC(=O)CC1CCC1, C8H14N2O2**

Frequencies (harmonic, cm-1): 22, 53, 62, 78, 89, 131, 146, 186, 212, 217, 331, 364, 402, 477, 493, 556, 566, 645, 741, 776, 809, 820, 861, 873, 890, 917, 937, 966, 971, 980, 991, 1058, 1071, 1113, 1129, 1156, 1168, 1192, 1206, 1226, 1257, 1259, 1270, 1279, 1295, 1305, 1333, 1356, 1416, 1417, 1451, 1484, 1488, 1491, 1519, 1669, 1700, 1828, 3025, 3049, 3051, 3054, 3069, 3073, 3080, 3096, 3113, 3125, 3137, 3180, 3515, 3602
Zero-point energy: 6.005 eV
Entropy at 298.15 K (vibrations below 60 cm^-1 counted as 60): 478.8 J/(mol K)
Rotational constants (GHz): 3.112, 0.326, 0.306

26
NC/C=N\OC(=O)CC1CCC1
N 1.2638 -1.7453 -4.9925
C 1.4266 -1.3347 -3.6018
C 0.0824 -1.0807 -2.9942
N -0.1579 -0.5959 -1.8400
O 1.0688 -0.3382 -1.1807
C 0.9212 0.2336 0.0607
O 1.9272 0.4664 0.6660
C -0.4731 0.5233 0.5455
C -0.4640 1.0995 1.9416
C -0.1205 0.1791 3.1328
C -1.2003 0.9201 3.9519
C -1.8248 1.3800 2.6160
H 1.0242 -0.9502 -5.5696
H 2.1348 -2.1086 -5.3515
H 1.9018 -2.1456 -3.0482
H 2.0542 -0.4526 -3.4499
H -0.8024 -1.3299 -3.5673
H -0.9496 1.1991 -0.1674
H -1.0561 -0.3978 0.5046
H 0.1649 1.9891 1.9789
H 0.9041 0.1816 3.4935
H -0.4248 -0.8478 2.9224
H -1.8201 0.3379 4.6294
H -0.7717 1.7608 4.4950
H -2.5782 0.6693 2.2727
H -2.2306 2.3875 2.5521